Relaxed molecules: calculated positions (Å); atoms in the order of the SMILES, hydrogens last

N#CC[C@@H](Br)Cc1ccc([N+](=O)[O-])cc1

Double bond: N11=O12
Triple bond: N1#C2
Aromatic bonds: C7:C8, C7:C15, C8:C9, C9:C10, C10:C14, C14:C15

Angles: N1–C2–C3 177°, C2–C3–C4 110°, C3–C4–Br5 107°, C3–C4–C6 115°, Br5–C4–C6 111°, C4–C6–C7 115°, C6–C7–C8 120°, C6–C7–C15 121°, C8–C7–C15 119°, C7–C8–C9 121°, C8–C9–C10 118°, C9–C10–N11 119°, C9–C10–C14 122°, N11–C10–C14 119°, C10–N11–O12 118°, C10–N11–O13 118°, O12–N11–O13 125°, C10–C14–C15 119°, C7–C15–C14 121°

C4 [C@@H]: H18, Br5, C6 clockwise seen from C3

atom x y z
N1 3.927 -0.220 -0.812
C2 3.109 -0.915 -0.382
C3 2.033 -1.776 0.111
C4 1.056 -2.106 -1.016
Br5 -0.270 -3.338 -0.287
C6 0.391 -0.889 -1.659
C7 -0.305 0.036 -0.698
C8 0.387 1.107 -0.127
C9 -0.237 1.957 0.779
C10 -1.563 1.718 1.101
N11 -2.231 2.610 2.057
O12 -3.393 2.361 2.345
O13 -1.585 3.544 2.507
C14 -2.283 0.673 0.545
C15 -1.644 -0.165 -0.358
H16 2.464 -2.691 0.512
H17 1.514 -1.264 0.921
H18 1.561 -2.683 -1.787
H19 1.182 -0.342 -2.180
H20 -0.308 -1.246 -2.414
H21 1.418 1.289 -0.400
H22 0.282 2.790 1.224
H23 -3.316 0.531 0.819
H24 -2.192 -0.981 -0.805

C=CCNC(=O)CC(=O)N=[N+]=[N-]

Double bonds: C1=C2, C5=O6, C8=O9, N10=N11, N11=N12

Angles: C1–C2–C3 124°, C2–C3–N4 112°, C3–N4–C5 121°, N4–C5–O6 124°, N4–C5–C7 116°, O6–C5–C7 120°, C5–C7–C8 116°, C7–C8–O9 125°, C7–C8–N10 112°, O9–C8–N10 123°, C8–N10–N11 112°, N10–N11–N12 175°

atom x y z
C1 -1.507 -3.197 0.463
C2 -0.719 -2.396 -0.251
C3 -1.229 -1.267 -1.095
N4 -0.679 0.011 -0.678
C5 0.403 0.539 -1.289
O6 0.936 0.061 -2.274
C7 0.920 1.858 -0.715
C8 0.895 1.979 0.783
O9 -0.051 1.705 1.487
N10 2.120 2.478 1.284
N11 2.086 2.615 2.533
N12 2.152 2.772 3.640
H13 -2.582 -3.068 0.463
H14 -1.103 -4.003 1.059
H15 0.357 -2.533 -0.242
H16 -0.937 -1.406 -2.135
H17 -2.316 -1.219 -1.040
H18 -0.954 0.407 0.208
H19 0.283 2.655 -1.106
H20 1.925 2.009 -1.095